Vibrations of CC(=O)c1cccc2cc(C=O)[nH]c12, C11H9NO2, calculated (gas phase, harmonic)

Harmonic vibrations (cm^-1): 67, 87, 115, 133, 156, 195, 212, 266, 329, 332, 395, 399, 461, 533, 576, 583, 604, 624, 638, 676, 695, 762, 779, 790, 831, 876, 928, 936, 983, 1006, 1006, 1016, 1049, 1083, 1141, 1164, 1206, 1228, 1307, 1331, 1362, 1384, 1399, 1404, 1466, 1470, 1478, 1488, 1533, 1574, 1631, 1652, 1720, 1734, 2971, 3050, 3122, 3167, 3187, 3198, 3211, 3251, 3628
Zero-point energy: 4.809 eV
Entropy at 298.15 K (vibrations below 60 cm^-1 counted as 60): 445.7 J/(mol K)
Rotational constants (GHz): 1.075, 0.570, 0.373